Enthalpies of homolysis, calculated (isolated molecules, 298.15 K, machine-learned potential, ±0.02 eV)

**CC(=O)c1cncc(C=O)c1**

{"bond": "C-C", "radicals_formed": "methyl radical, [CH3] + O=[C]c1cncc(C=O)c1", "enthalpy_of_homolysis_ev": 3.733}
{"bond": "C-H", "radicals_formed": "CC(=O)c1cncc([C]=O)c1 + hydrogen atom, [H]", "enthalpy_of_homolysis_ev": 3.956}
{"bond": "C-H", "radicals_formed": "[CH2]C(=O)c1cncc(C=O)c1 + hydrogen atom, [H]", "enthalpy_of_homolysis_ev": 4.186}
{"bond": "C-C", "radicals_formed": "acetyl radical, C[C]=O + O=Cc1c[c]cnc1", "enthalpy_of_homolysis_ev": 4.219}
{"bond": "C-C", "radicals_formed": "CC(=O)c1c[c]cnc1 + formyl radical, [CH]=O", "enthalpy_of_homolysis_ev": 4.243}
{"bond": "C-H", "radicals_formed": "CC(=O)c1[c]ncc(C=O)c1 + hydrogen atom, [H]", "enthalpy_of_homolysis_ev": 4.629}
{"bond": "C-H", "radicals_formed": "CC(=O)c1cn[c]c(C=O)c1 + hydrogen atom, [H]", "enthalpy_of_homolysis_ev": 4.667}
{"bond": "C-H", "radicals_formed": "CC(=O)c1[c]c(C=O)cnc1 + hydrogen atom, [H]", "enthalpy_of_homolysis_ev": 4.885}

**CC(CBr)CCN**

{"bond": "C-Br", "radicals_formed": "[CH2]C(C)CCN + bromine atom, [Br]", "enthalpy_of_homolysis_ev": 3.164}
{"bond": "C-C", "radicals_formed": "[CH2]C(C)CBr + [CH2]N", "enthalpy_of_homolysis_ev": 3.595}
{"bond": "C-C", "radicals_formed": "C[CH]CBr + [CH2]CN", "enthalpy_of_homolysis_ev": 3.716}
{"bond": "C-C", "radicals_formed": "methyl radical, [CH3] + NCC[CH]CBr", "enthalpy_of_homolysis_ev": 3.724}
{"bond": "C-N", "radicals_formed": "[CH2]CC(C)CBr + amino radical, [NH2]", "enthalpy_of_homolysis_ev": 3.731}
{"bond": "C-C", "radicals_formed": "C[CH]CCN + [CH2]Br", "enthalpy_of_homolysis_ev": 3.873}
{"bond": "C-H", "radicals_formed": "CC(CBr)C[CH]N + hydrogen atom, [H]", "enthalpy_of_homolysis_ev": 3.990}
{"bond": "C-H", "radicals_formed": "C[C](CBr)CCN + hydrogen atom, [H]", "enthalpy_of_homolysis_ev": 4.054}
{"bond": "C-H", "radicals_formed": "CC([CH]Br)CCN + hydrogen atom, [H]", "enthalpy_of_homolysis_ev": 4.303}
{"bond": "C-H", "radicals_formed": "CC([CH]CN)CBr + hydrogen atom, [H]", "enthalpy_of_homolysis_ev": 4.310}
{"bond": "N-H", "radicals_formed": "CC(CBr)CC[NH] + hydrogen atom, [H]", "enthalpy_of_homolysis_ev": 4.345}
{"bond": "C-H", "radicals_formed": "[CH2]C(CBr)CCN + hydrogen atom, [H]", "enthalpy_of_homolysis_ev": 4.434}

**COC(CCCl)(OC)B(O)O**

{"bond": "C-C", "radicals_formed": "CO[C](OC)B(O)O + [CH2]CCl", "enthalpy_of_homolysis_ev": 3.302}
{"bond": "C-O", "radicals_formed": "methyl radical, [CH3] + COC([O])(CCCl)B(O)O", "enthalpy_of_homolysis_ev": 3.309}
{"bond": "C-O", "radicals_formed": "methoxy radical, C[O] + CO[C](CCCl)B(O)O", "enthalpy_of_homolysis_ev": 3.387}
{"bond": "C-Cl", "radicals_formed": "[CH2]CC(OC)(OC)B(O)O + chlorine atom, [Cl]", "enthalpy_of_homolysis_ev": 3.635}
{"bond": "C-C", "radicals_formed": "[CH2]C(OC)(OC)B(O)O + [CH2]Cl", "enthalpy_of_homolysis_ev": 3.834}
{"bond": "C-B", "radicals_formed": "CO[C](CCCl)OC + O[B]O", "enthalpy_of_homolysis_ev": 4.196}
{"bond": "C-H", "radicals_formed": "[CH2]OC(CCCl)(OC)B(O)O + hydrogen atom, [H]", "enthalpy_of_homolysis_ev": 4.201}
{"bond": "C-H", "radicals_formed": "COC(C[CH]Cl)(OC)B(O)O + hydrogen atom, [H]", "enthalpy_of_homolysis_ev": 4.207}
{"bond": "C-H", "radicals_formed": "COC([CH]CCl)(OC)B(O)O + hydrogen atom, [H]", "enthalpy_of_homolysis_ev": 4.217}
{"bond": "O-H", "radicals_formed": "COC(CCCl)(OC)B([O])O + hydrogen atom, [H]", "enthalpy_of_homolysis_ev": 4.814}
{"bond": "B-O", "radicals_formed": "COC([B]O)(CCCl)OC + hydroxyl radical, [OH]", "enthalpy_of_homolysis_ev": 6.669}